Computed electron affinities of radicals (gas phase, 298.15 K, ±0.5 kcal/mol)

radical: anion; electron affinity (kcal/mol)
- [NH]c1ccc(N2CCCO2)cc1: [NH-]c1ccc(N2CCCO2)cc1; 36.6
- CC(C)(C)C1=Cc2cccc(C3CC3)c2[N]1: CC(C)(C)c1cc2cccc(C3CC3)c2[n-]1; 57.5
- [NH]C(=O)c1cc(O)cc(Br)n1: [NH-]C(=O)c1cc(O)cc(Br)n1; 75.1
- NC(=O)c1cc([O])cc(Br)n1: NC(=O)c1cc([O-])cc(Br)n1; 85.5